## Conformers, calculated (gas phase, atoms numbered as in the SMILES, hydrogens last, from a machine-learned potential, ±0.1 kcal/mol)

### C[C@]1(C(=O)OCC(=O)C2CCCC2)C[C@H](S)S[C@@H]([N+](=O)[O-])C1

conformer: shape | ΔE (kcal/mol)
1: C1-C2-C3-O4 122°; C2-C3-O5-C6 -169°; C3-O5-C6-C7 75°; O5-C6-C7-O8 -5°; C6-C7-C9-C10 154° | 0.00
2: C1-C2-C3-O4 -26°; C2-C3-O5-C6 165°; C3-O5-C6-C7 -72°; O5-C6-C7-O8 -9°; C6-C7-C9-C10 -88° | 0.43
3: C1-C2-C3-O4 119°; C2-C3-O5-C6 -171°; C3-O5-C6-C7 72°; O5-C6-C7-O8 4°; C6-C7-C9-C10 171°; C1 on C2 axial; C3 on C2 equatorial; S16 on C15 axial; N19 on C18 equatorial | 0.60
4: C1-C2-C3-O4 1°; C2-C3-O5-C6 -168°; C3-O5-C6-C7 74°; O5-C6-C7-O8 -7°; C6-C7-C9-C10 161° | 0.67
5: C1-C2-C3-O4 -92°; C2-C3-O5-C6 -172°; C3-O5-C6-C7 71°; O5-C6-C7-O8 12°; C6-C7-C9-C10 -60° | 0.86

### C[C@]1(C(=O)OCC(=O)C2CCCC2)C[C@@H](S)S[C@H]([N+](=O)[O-])C1

1: C1-C2-C3-O4 -178°; C2-C3-O5-C6 -170°; C3-O5-C6-C7 76°; O5-C6-C7-O8 -3°; C6-C7-C9-C10 171°; C1 on C2 axial; C3 on C2 equatorial; S16 on C15 equatorial; N19 on C18 axial | 0.00
2: C1-C2-C3-O4 8°; C2-C3-O5-C6 -169°; C3-O5-C6-C7 74°; O5-C6-C7-O8 -1°; C6-C7-C9-C10 167°; C1 on C2 axial; C3 on C2 equatorial; S16 on C15 equatorial; N19 on C18 axial | 0.00
3: C1-C2-C3-O4 -111°; C2-C3-O5-C6 171°; C3-O5-C6-C7 -67°; O5-C6-C7-O8 -14°; C6-C7-C9-C10 -71°; C1 on C2 axial; C3 on C2 equatorial; S16 on C15 equatorial; N19 on C18 axial | 0.25
4: C1-C2-C3-O4 -119°; C2-C3-O5-C6 180°; C3-O5-C6-C7 177°; O5-C6-C7-O8 175°; C6-C7-C9-C10 74°; C1 on C2 axial; C3 on C2 equatorial; S16 on C15 equatorial; N19 on C18 axial | 1.38
5: C1-C2-C3-O4 -119°; C2-C3-O5-C6 179°; C3-O5-C6-C7 153°; O5-C6-C7-O8 161°; C6-C7-C9-C10 -179°; C1 on C2 axial; C3 on C2 equatorial; S16 on C15 equatorial; N19 on C18 axial | 1.68

### C[C@@]1(C(=O)OCC(=O)C2CCCC2)C[C@H](S)S[C@H]([N+](=O)[O-])C1

1: C1-C2-C3-O4 -127°; C2-C3-O5-C6 170°; C3-O5-C6-C7 -69°; O5-C6-C7-O8 -9°; C6-C7-C9-C10 -78°; C1 on C2 axial; C3 on C2 equatorial; S16 on C15 equatorial; N19 on C18 equatorial | 0.00
2: C1-C2-C3-O4 15°; C2-C3-O5-C6 -169°; C3-O5-C6-C7 76°; O5-C6-C7-O8 -5°; C6-C7-C9-C10 -90°; C1 on C2 axial; C3 on C2 equatorial; S16 on C15 equatorial; N19 on C18 equatorial | 0.86
3: C1-C2-C3-O4 -86°; C2-C3-O5-C6 179°; C3-O5-C6-C7 -167°; O5-C6-C7-O8 -162°; C6-C7-C9-C10 68° | 2.53
4: C1-C2-C3-O4 34°; C2-C3-O5-C6 172°; C3-O5-C6-C7 -70°; O5-C6-C7-O8 -7°; C6-C7-C9-C10 167° | 2.69
5: C1-C2-C3-O4 79°; C2-C3-O5-C6 171°; C3-O5-C6-C7 -78°; O5-C6-C7-O8 4°; C6-C7-C9-C10 89° | 2.71

### CSCC(=O)Nc1cccc(C2CC2)c1

1: C1-S2-C3-C4 66°; S2-C3-C4-O5 -152°; C3-C4-N6-C7 179°; C4-N6-C7-C8 177°; C10-C11-C12-C13 -147° | 0.00
2: C1-S2-C3-C4 -66°; S2-C3-C4-O5 153°; C3-C4-N6-C7 -178°; C4-N6-C7-C8 1°; C10-C11-C12-C13 141° | 0.59
3: C1-S2-C3-C4 -68°; S2-C3-C4-O5 155°; C3-C4-N6-C7 -178°; C4-N6-C7-C8 2°; C10-C11-C12-C13 -132° | 1.44
4: C1-S2-C3-C4 68°; S2-C3-C4-O5 -154°; C3-C4-N6-C7 178°; C4-N6-C7-C8 -1°; C10-C11-C12-C13 -54° | 1.45
5: C1-S2-C3-C4 -66°; S2-C3-C4-O5 153°; C3-C4-N6-C7 -179°; C4-N6-C7-C8 -178°; C10-C11-C12-C13 123° | 1.51

### C=C[C@H](C=O)P(C)C

1: C1-C2-C3-C4 -143°; C2-C3-C4-O5 -23°; C2-C3-P6-C7 43° | 0.00
2: C1-C2-C3-C4 -131°; C2-C3-C4-O5 143°; C2-C3-P6-C7 -69° | 0.52
3: C1-C2-C3-C4 -14°; C2-C3-C4-O5 144°; C2-C3-P6-C7 81° | 1.51
4: C1-C2-C3-C4 -136°; C2-C3-C4-O5 -23°; C2-C3-P6-C7 -76° | 1.70
5: C1-C2-C3-C4 31°; C2-C3-C4-O5 -117°; C2-C3-P6-C7 53° | 2.53

### COc1cccc(C(=O)Nc2cnoc2)c1

1: C1-O2-C3-C4 179°; C6-C7-C8-O9 -156°; C7-C8-N10-C11 179°; C8-N10-C11-C12 -178° | 0.00
2: C1-O2-C3-C4 1°; C6-C7-C8-O9 -24°; C7-C8-N10-C11 -179°; C8-N10-C11-C12 178° | 0.70
3: C1-O2-C3-C4 1°; C6-C7-C8-O9 -155°; C7-C8-N10-C11 180°; C8-N10-C11-C12 -178° | 0.86
4: C1-O2-C3-C4 180°; C6-C7-C8-O9 -27°; C7-C8-N10-C11 -178°; C8-N10-C11-C12 177° | 1.12